Geometry and vibrations, computed (isolated molecules, Å, at the energy minimum):

Fc1ccc(CN[C@H]2CCCCS2)cc1, C12H16FNS:

Harmonic vibrations (cm^-1): 20, 31, 40, 89, 138, 151, 205, 261, 291, 320, 340, 370, 395, 419, 423, 426, 458, 502, 515, 582, 645, 649, 696, 717, 736, 795, 832, 834, 846, 852, 867, 894, 949, 956, 978, 980, 1005, 1034, 1043, 1055, 1092, 1107, 1112, 1153, 1170, 1177, 1198, 1238, 1256, 1259, 1262, 1277, 1288, 1315, 1319, 1336, 1343, 1378, 1390, 1397, 1399, 1450, 1471, 1480, 1488, 1498, 1504, 1508, 1553, 1646, 1659, 3001, 3019, 3023, 3030, 3037, 3042, 3069, 3075, 3076, 3084, 3106, 3182, 3190, 3214, 3216, 3521
Zero-point energy: 688 kJ/mol
Entropy at 298.15 K (vibrations below 60 cm^-1 counted as 60): 489.4 J/(mol K)
Rotational constants (GHz): 0.986, 0.264, 0.258

31
C12H16FNS
F -2.8346 -2.4339 -3.7242
C -2.5940 -1.8644 -2.5301
C -2.7889 -0.5001 -2.3919
C -2.5402 0.0819 -1.1564
C -2.1041 -0.6873 -0.0761
C -1.8429 -0.0429 1.2602
N -0.9135 1.0779 1.1296
C 0.4162 0.7270 0.7018
C 1.2533 1.9799 0.5173
C 2.6462 1.6994 -0.0378
C 3.4841 0.7978 0.8607
C 2.8307 -0.5575 1.0746
S 1.2222 -0.4259 1.8935
C -1.9101 -2.0527 -0.2572
C -2.1580 -2.6571 -1.4874
H -3.1282 0.0796 -3.2373
H -2.6716 1.1472 -1.0250
H -2.7726 0.3630 1.6616
H -1.4900 -0.8113 1.9570
H -0.8663 1.5919 2.0008
H 0.3360 0.1913 -0.2477
H 0.7078 2.6395 -0.1611
H 1.3327 2.4903 1.4814
H 2.5486 1.2312 -1.0223
H 3.1653 2.6458 -0.1936
H 4.4689 0.6499 0.4116
H 3.6344 1.2780 1.8298
H 2.6988 -1.0753 0.1220
H 3.4356 -1.1949 1.7176
H -1.5530 -2.6523 0.5697
H -2.0126 -3.7158 -1.6413

O=C(NCF)OCC(F)(F)F, C4H5F4NO2:

Harmonic vibrations (cm^-1): 36, 45, 57, 84, 105, 231, 242, 304, 352, 395, 474, 525, 536, 554, 617, 676, 701, 785, 857, 908, 1007, 1025, 1087, 1157, 1212, 1216, 1229, 1254, 1319, 1328, 1348, 1437, 1445, 1488, 1512, 1561, 1831, 3105, 3107, 3173, 3179, 3653
Zero-point energy: 282 kJ/mol
Entropy at 298.15 K (vibrations below 60 cm^-1 counted as 60): 436.5 J/(mol K)
Rotational constants (GHz): 3.146, 0.455, 0.446

16
C4H5F4NO2
O 0.6071 -0.9199 -1.0851
C 0.2887 -0.5764 0.0206
N -0.1272 -1.3977 1.0262
C 0.0226 -2.7986 0.9168
F 1.2714 -3.2063 1.3629
O 0.2707 0.7088 0.4651
C 0.5608 1.6925 -0.5092
C -0.7216 2.3779 -0.9213
F -0.4584 3.2970 -1.8538
F -1.6017 1.5139 -1.4245
F -1.3067 2.9953 0.1067
H -0.2626 -0.9809 1.9298
H -0.0656 -3.0823 -0.1265
H -0.7147 -3.2995 1.5367
H 1.0201 1.2462 -1.3870
H 1.2172 2.4299 -0.0573

NCc1ccncc1C(=O)O, C7H8N2O2:

Harmonic vibrations (cm^-1): 82, 118, 142, 203, 258, 294, 326, 381, 397, 440, 520, 541, 618, 692, 733, 775, 800, 844, 858, 886, 969, 1005, 1006, 1018, 1049, 1073, 1140, 1165, 1194, 1250, 1257, 1290, 1314, 1348, 1424, 1440, 1473, 1522, 1527, 1606, 1638, 1654, 1804, 3040, 3094, 3174, 3191, 3200, 3241, 3504, 3591
Zero-point energy: 395 kJ/mol
Entropy at 298.15 K (vibrations below 60 cm^-1 counted as 60): 393.6 J/(mol K)
Rotational constants (GHz): 1.514, 1.124, 0.686

19
C7H8N2O2
N -2.2644 0.3189 -0.2614
C -1.3462 -0.8046 -0.5001
C 0.0742 -0.3124 -0.4117
C 0.8455 -0.2621 -1.5690
C 2.1506 0.2064 -1.5108
N 2.7356 0.6125 -0.3827
C 2.0034 0.5468 0.7281
C 0.6767 0.1115 0.7791
C 0.0494 0.0971 2.1477
O 0.7216 -0.0964 3.1273
O -1.2595 0.3266 2.2395
H -3.2280 0.0156 -0.3146
H -2.1299 1.0382 -0.9600
H -1.5351 -1.5515 0.2711
H -1.4949 -1.2799 -1.4713
H 0.4323 -0.5929 -2.5125
H 2.7552 0.2536 -2.4072
H 2.4802 0.8529 1.6491
H -1.6668 0.5196 1.3593

N#C[C@H]1COC(=O)[C@H]1c1ccc(Cl)cc1, C11H8ClNO2:

Harmonic vibrations (cm^-1): 36, 52, 71, 119, 122, 160, 202, 224, 268, 328, 357, 400, 413, 449, 505, 508, 554, 595, 640, 677, 695, 734, 751, 816, 840, 855, 898, 914, 964, 982, 1036, 1049, 1052, 1081, 1096, 1124, 1131, 1179, 1208, 1211, 1234, 1266, 1282, 1310, 1331, 1342, 1361, 1410, 1442, 1529, 1534, 1620, 1648, 1864, 2299, 3069, 3077, 3116, 3156, 3177, 3185, 3216, 3217
Zero-point energy: 442 kJ/mol
Entropy at 298.15 K (vibrations below 60 cm^-1 counted as 60): 472.2 J/(mol K)
Rotational constants (GHz): 0.967, 0.335, 0.282

23
C11H8ClNO2
N 2.3455 1.9462 -1.0336
C 1.2491 2.0023 -0.6712
C -0.1341 2.0837 -0.2218
C -1.1516 1.8470 -1.3420
O -2.3546 1.4910 -0.6549
C -2.0735 1.0068 0.5861
O -2.9211 0.6301 1.3337
C -0.5661 1.0205 0.8100
C 0.0369 -0.3445 0.5676
C 1.2961 -0.6302 1.0950
C 1.9071 -1.8531 0.8596
C 1.2477 -2.8009 0.0879
Cl 2.0012 -4.3273 -0.2118
C -0.0079 -2.5434 -0.4418
C -0.6086 -1.3137 -0.1978
H -0.2983 3.0746 0.2035
H -1.3498 2.7326 -1.9363
H -0.8431 1.0254 -1.9881
H -0.3617 1.3395 1.8290
H 1.8107 0.1114 1.6914
H 2.8829 -2.0723 1.2661
H -0.5100 -3.2961 -1.0306
H -1.5968 -1.1297 -0.6001

2-aminomethylfuran, NCc1ccco1, C5H7NO:

Harmonic vibrations (cm^-1): 74, 151, 241, 345, 410, 610, 633, 724, 749, 819, 872, 879, 900, 907, 954, 1028, 1095, 1106, 1156, 1185, 1248, 1278, 1372, 1392, 1426, 1486, 1550, 1639, 1669, 3060, 3111, 3256, 3267, 3292, 3501, 3585
Zero-point energy: 305 kJ/mol
Entropy at 298.15 K (vibrations below 60 cm^-1 counted as 60): 334.9 J/(mol K)
Rotational constants (GHz): 6.869, 1.961, 1.670

14
C5H7NO
N 1.6114 -1.1413 -1.4203
C 1.4829 0.0792 -0.6244
C 0.1819 0.2472 0.0787
C -0.8547 1.1121 -0.0619
C -1.8481 0.7171 0.8933
C -1.3381 -0.3592 1.5361
O -0.1004 -0.6617 1.0570
H 0.8609 -1.1835 -2.0977
H 1.4969 -1.9480 -0.8204
H 1.6247 0.9387 -1.2776
H 2.2963 0.0909 0.1013
H -0.9027 1.9299 -0.7591
H -2.8061 1.1710 1.0730
H -1.7050 -0.9923 2.3220

CC(=O)O/C=C/[C@H]1C[C@H]1Cl, C7H9ClO2:

Harmonic vibrations (cm^-1): 26, 50, 78, 89, 108, 165, 229, 288, 329, 362, 425, 527, 578, 600, 658, 683, 810, 837, 854, 926, 959, 971, 1012, 1050, 1068, 1072, 1081, 1122, 1143, 1165, 1222, 1265, 1304, 1322, 1330, 1410, 1413, 1480, 1487, 1487, 1731, 1817, 3067, 3142, 3145, 3153, 3177, 3184, 3208, 3235, 3247
Zero-point energy: 389 kJ/mol
Entropy at 298.15 K (vibrations below 60 cm^-1 counted as 60): 438.6 J/(mol K)
Rotational constants (GHz): 2.396, 0.472, 0.446

19
C7H9ClO2
C 2.7465 2.3595 1.4207
C 1.3432 1.9531 1.0973
O 0.3789 2.6670 1.1087
O 1.3025 0.6323 0.7698
C 0.0731 0.1117 0.4194
C -0.0115 -1.1593 0.0464
C -1.2852 -1.7989 -0.3448
C -2.4049 -1.0050 -0.9707
C -1.6443 -1.9929 -1.7939
Cl -0.5659 -1.4055 -3.0417
H 2.7509 3.3810 1.7823
H 3.3574 2.2805 0.5233
H 3.1646 1.6873 2.1660
H -0.7517 0.8044 0.4766
H 0.8866 -1.7638 0.0290
H -1.5876 -2.6282 0.2829
H -2.2101 0.0356 -1.1806
H -3.4234 -1.2433 -0.7055
H -2.1190 -2.9155 -2.0852